**Acidities, calculated (gas phase, 298.15 K, from a machine-learned potential, ±0.5 kcal/mol)**

**COC(=S)Cc1ccc(N)cc1**

ion formed	atom	deprotonation enthalpy (kcal/mol)
COC(=S)Cc1ccc([NH-])cc1	N	362.8

**COCC(=S)OCC(N)=O**

ion formed	atom	deprotonation enthalpy (kcal/mol)
COCC(=S)OCC([NH-])=O	N	348.8
COCC(=S)O[CH-]C(N)=O	C	358.7

**COCCC(=S)OCC(=O)O**

ion formed	atom	deprotonation enthalpy (kcal/mol)
COCCC(=S)OCC(=O)[O-]	O	333.9
COCCC(=S)O[CH-]C(=O)O	C	355.6